Calculated effects of one substituent (gas phase, 298.15 K, ±0.7 kcal/mol):

Bond dissociation enthalpy:

substituent,molecule,product,bond dissociation enthalpy (kcal/mol)
H,CC(=O)OC(=O)CC(F)(F)F,C[C]=O + [O]C(=O)CC(F)(F)F,91.6
oxiranyl,O=C(CC1CO1)OC(=O)CC(F)(F)F,O=[C]CC1CO1 + [O]C(=O)CC(F)(F)F,91.6
carbamoyl,NC(=O)CC(=O)OC(=O)CC(F)(F)F,NC(=O)C[C]=O + [O]C(=O)CC(F)(F)F,92.0
acetamido,CC(=O)NCC(=O)OC(=O)CC(F)(F)F,CC(=O)NC[C]=O + [O]C(=O)CC(F)(F)F,92.5
4-chlorophenyl,O=C(Cc1ccc(Cl)cc1)OC(=O)CC(F)(F)F,O=[C]Cc1ccc(Cl)cc1 + [O]C(=O)CC(F)(F)F,92.8
2-oxopropyl,CC(=O)CCC(=O)OC(=O)CC(F)(F)F,CC(=O)CC[C]=O + [O]C(=O)CC(F)(F)F,93.4

substituent,molecule,product,bond dissociation enthalpy (kcal/mol)
formyl,CC(C=O)CCN,C[C](C=O)CCN + [H],86.2
ethynyl,C#CC(C)CCN,C#C[C](C)CCN + [H],86.7
acetyl,CC(=O)C(C)CCN,C[C](CCN)C(C)=O + [H],89.3
hydroxy,CC(O)CCN,C[C](O)CCN + [H],92.2
tert-butyl,CC(CCN)C(C)(C)C,C[C](CCN)C(C)(C)C + [H],95.9
methyl,CC(C)CCN,C[C](C)CCN + [H],96.5
trifluoromethyl,CC(CCN)C(F)(F)F,C[C](CCN)C(F)(F)F + [H],98.9
acetoxy,CC(=O)OC(C)CCN,C[C](CCN)OC(C)=O + [H],99.6

Exchange of bromine for chlorine with Cl:

substituent,molecule,product,reaction enthalpy (kcal/mol)
methylthio,CSCCC(Br)Cc1ccccc1,CSCCC(Cl)Cc1ccccc1 + Br,0.6
H,CCC(Br)Cc1ccccc1,CCC(Cl)Cc1ccccc1 + Br,1.9
carbamoyl,NC(=O)CCC(Br)Cc1ccccc1,NC(=O)CCC(Cl)Cc1ccccc1 + Br,2.0
isopropenyl,C=C(C)CCC(Br)Cc1ccccc1,C=C(C)CCC(Cl)Cc1ccccc1 + Br,2.1
methoxy,COCCC(Br)Cc1ccccc1,COCCC(Cl)Cc1ccccc1 + Br,2.2
methyl,CCCC(Br)Cc1ccccc1,CCCC(Cl)Cc1ccccc1 + Br,2.2